Calculated proton affinities of CS(=O)(=O)CNS(=O)(=O)c1cccc(Cl)c1 (isolated molecules, 298.15 K, machine-learned potential, ±0.03 eV)

{"ion_formed": "CS(=O)(=O)CNS(=O)(=[OH+])c1cccc(Cl)c1", "atom": "O", "proton_affinity_ev": 8.733}
{"ion_formed": "CS(=O)(=[OH+])CNS(=O)(=O)c1cccc(Cl)c1", "atom": "O", "proton_affinity_ev": 8.687}